# Conformers of OCc1cccc(CCF)c1 (calculated, isolated molecules, atoms numbered as in the SMILES, hydrogens last, machine-learned potential, ±0.004 eV)

conformer: shape | relative energy (eV)
1: H12-O1-C2-C3 -55°; O1-C2-C3-C4 127°; C6-C7-C8-C9 91°; C7-C8-C9-F10 -180° | 0.000
2: H12-O1-C2-C3 54°; O1-C2-C3-C4 59°; C6-C7-C8-C9 86°; C7-C8-C9-F10 180° | 0.004
3: H12-O1-C2-C3 53°; O1-C2-C3-C4 63°; C6-C7-C8-C9 -92°; C7-C8-C9-F10 -65° | 0.011
4: H12-O1-C2-C3 53°; O1-C2-C3-C4 -125°; C6-C7-C8-C9 -86°; C7-C8-C9-F10 65° | 0.013
5: H12-O1-C2-C3 174°; O1-C2-C3-C4 -31°; C6-C7-C8-C9 88°; C7-C8-C9-F10 180° | 0.040